Relaxed molecules: computed positions (Å); atoms in no particular order

18
C6H8BFO2
H 0.993 1.847 1.951
C -1.189 0.223 -0.829
O 1.465 -1.693 -2.136
F -0.613 -0.545 2.208
H 0.498 0.685 -2.058
B 0.861 -1.210 -1.017
H -1.818 -0.045 -1.668
H 1.975 1.455 -0.247
H 0.329 -1.594 0.837
C 0.455 1.297 1.192
C -0.866 0.714 1.555
O 0.770 -1.998 0.080
H 1.772 -2.594 -2.005
H -1.382 1.300 2.312
C -1.728 0.434 0.375
C 0.284 0.288 -1.066
C 0.985 1.083 -0.015
H -2.794 0.352 0.531

Bonds of each atom but hydrogen, with their lengths:
C2: H7 1.082, C15 1.336, C16 1.493
O3: B6 1.360, H13 0.961
F4: C11 1.441
B6: O3 1.360, O12 1.354, C16 1.606
C10: H1 1.081, C11 1.489, C17 1.335
C11: F4 1.441, C10 1.489, H14 1.088, C15 1.488
O12: B6 1.354, H9 0.965
C15: C2 1.336, C11 1.488, H18 1.080
C16: C2 1.493, H5 1.090, B6 1.606, C17 1.493
C17: H8 1.083, C10 1.335, C16 1.493

Double bonds: C2=C15, C10=C17

C11 [C@H]: H14, F4, C15 anticlockwise seen from C10

SMILES: OB(O)[C@@H]1C=C[C@H](F)C=C1

Atoms in the order of the SMILES: O3, B6, O12, C16, C17, C10, C11, F4, C15, C2

---

31
C11H16N2O2
N -1.666 1.555 -0.471
H 1.990 -0.099 2.673
H 0.200 -3.368 -0.556
O 0.520 1.893 -1.002
H 2.940 -2.364 2.576
H 1.597 -5.005 0.536
H -3.895 2.840 -1.260
H 2.015 2.655 0.228
C -0.056 0.952 1.211
H 0.643 1.620 1.715
C 0.059 -1.375 0.218
H -1.557 3.032 -1.981
H -0.752 -1.106 -0.448
H 2.447 2.243 -1.440
C 2.127 -2.093 1.914
C -1.983 2.041 -1.807
H 2.217 0.947 -0.247
H -3.633 0.547 -0.804
H -1.565 1.365 -2.558
N 2.210 -4.300 0.910
C -3.493 2.076 -1.932
C 1.589 -0.814 1.964
C 1.878 1.928 -0.572
C 1.631 -3.032 1.009
O -4.048 0.811 -1.633
H 2.653 -4.617 1.757
C 0.591 -2.655 0.158
C 0.547 -0.433 1.121
H -0.972 0.930 1.799
H -3.790 2.322 -2.950
C -0.445 1.504 -0.130

Bonds of each atom but hydrogen, with their lengths:
N1: C16 1.457, C31 1.269
O4: C23 1.425, C31 1.358
C9: H10 1.090, C28 1.513, H29 1.089, C31 1.501
C11: H13 1.083, C27 1.387, C28 1.393
C15: H5 1.083, C22 1.388, C24 1.395
C16: N1 1.457, H12 1.093, H19 1.093, C21 1.516
N20: H6 1.006, C24 1.397, H26 1.007
C21: H7 1.094, C16 1.516, O25 1.413, H30 1.089
C22: H2 1.084, C15 1.388, C28 1.393
C23: O4 1.425, H8 1.090, H14 1.085, H17 1.088
C24: C15 1.395, N20 1.397, C27 1.396
O25: H18 0.964, C21 1.413
C27: H3 1.082, C11 1.387, C24 1.396
C28: C9 1.513, C11 1.393, C22 1.393
C31: N1 1.269, O4 1.358, C9 1.501

Double bond: N1=C31
Aromatic bonds: C11:C27, C11:C28, C15:C22, C15:C24, C22:C28, C24:C27

C31=N1 Z: O4 and C16 on the same side

SMILES: CO/C(Cc1ccc(N)cc1)=N\CCO

Atoms in the order of the SMILES: C23, O4, C31, C9, C28, C11, C27, C24, N20, C15, C22, N1, C16, C21, O25